Conformers, computed (isolated molecules, atoms numbered as in the SMILES, hydrogens last, ±0.1 kcal/mol):

C=C(C=O)[C@](C)(COC(F)(F)F)c1nnc(Cl)s1

conformer: shape, ΔE (kcal/mol)
1: C1-C2-C3-O4 174°; C1-C2-C5-C6 -108°; C2-C5-C7-O8 -52°; C5-C7-O8-C9 -175°; C7-O8-C9-F10 61°, 0.00
2: C1-C2-C3-O4 -177°; C1-C2-C5-C6 2°; C2-C5-C7-O8 59°; C5-C7-O8-C9 -179°; C7-O8-C9-F10 61°, 0.37
3: C1-C2-C3-O4 -178°; C1-C2-C5-C6 112°; C2-C5-C7-O8 -179°; C5-C7-O8-C9 175°; C7-O8-C9-F10 178°, 1.02
4: C1-C2-C3-O4 178°; C1-C2-C5-C6 6°; C2-C5-C7-O8 62°; C5-C7-O8-C9 -174°; C7-O8-C9-F10 62°, 1.22
5: C1-C2-C3-O4 178°; C1-C2-C5-C6 -110°; C2-C5-C7-O8 -176°; C5-C7-O8-C9 179°; C7-O8-C9-F10 -60°, 1.78

C=C(C=O)[C@]1(N)CC[C@H]([C@H](O)[C@H]2CCCCSC2)CN1

1: C1-C2-C3-O4 -178°; C1-C2-C5-N6 -131°; C2-C5-N6-H24 59°; C8-C9-C10-O11 169°; C9-C10-O11-H32 163°; C2 on C5 equatorial; N6 on C5 axial; C10 on C9 axial; hydrogen bond N6-H···O4 2.23 Å, 0.00
2: C1-C2-C3-O4 -180°; C1-C2-C5-N6 117°; C2-C5-N6-H24 -175°; C8-C9-C10-O11 171°; C9-C10-O11-H32 -61°; C2 on C5 equatorial; N6 on C5 axial; C10 on C9 axial; hydrogen bond N20-H···O4 2.27 Å, 0.92
3: C1-C2-C3-O4 -166°; C1-C2-C5-N6 -125°; C2-C5-N6-H24 -171°; C8-C9-C10-O11 -116°; C9-C10-O11-H32 38°; C2 on C5 equatorial; N6 on C5 axial; C10 on C9 axial; hydrogen bond O11-H···N20 1.94 Å, 3.14
4: C1-C2-C3-O4 9°; C1-C2-C5-N6 -130°; C2-C5-N6-H24 47°; C8-C9-C10-O11 174°; C9-C10-O11-H32 78°; C2 on C5 equatorial; N6 on C5 axial; C10 on C9 axial, 3.57
5: C1-C2-C3-O4 -179°; C1-C2-C5-N6 -130°; C2-C5-N6-H24 57°; C8-C9-C10-O11 60°; C9-C10-O11-H32 178°; C2 on C5 equatorial; N6 on C5 axial; C10 on C9 axial; hydrogen bond N6-H···O4 2.25 Å, 3.66

C=C(C=O)[C@]1(N)CC[C@H]([C@@H](O)[C@@H]2CCCCSC2)CN1

1: C1-C2-C3-O4 180°; C1-C2-C5-N6 -125°; C2-C5-N6-H24 47°; C8-C9-C10-O11 -54°; C9-C10-O11-H32 -31°; hydrogen bond O11-H···N20 1.99 Å, 0.00
2: C1-C2-C3-O4 167°; C1-C2-C5-N6 -107°; C2-C5-N6-H24 52°; C8-C9-C10-O11 57°; C9-C10-O11-H32 72°; C2 on C5 axial; N6 on C5 equatorial; C10 on C9 equatorial, 0.51
3: C1-C2-C3-O4 174°; C1-C2-C5-N6 -114°; C2-C5-N6-H24 -59°; C8-C9-C10-O11 -62°; C9-C10-O11-H32 69°, 0.96
4: C1-C2-C3-O4 -178°; C1-C2-C5-N6 -99°; C2-C5-N6-H24 -171°; C8-C9-C10-O11 58°; C9-C10-O11-H32 -57°; C2 on C5 axial; N6 on C5 equatorial; C10 on C9 equatorial, 2.02
5: C1-C2-C3-O4 -10°; C1-C2-C5-N6 -115°; C2-C5-N6-H24 177°; C8-C9-C10-O11 -66°; C9-C10-O11-H32 179°; C2 on C5 axial; N6 on C5 equatorial; C10 on C9 equatorial, 2.04

C=C(C=O)[C@]1(N)CC[C@@H]([C@H](O)[C@H]2CCCCSC2)CN1

1: C1-C2-C3-O4 -10°; C1-C2-C5-N6 -118°; C2-C5-N6-H24 -172°; C8-C9-C10-O11 53°; C9-C10-O11-H32 -176°; C2 on C5 equatorial; N6 on C5 axial; C10 on C9 equatorial, 0.00
2: C1-C2-C3-O4 179°; C1-C2-C5-N6 11°; C2-C5-N6-H24 -165°; C8-C9-C10-O11 -19°; C9-C10-O11-H32 62°; C2 on C5 equatorial; N6 on C5 axial; C10 on C9 equatorial; hydrogen bond N20-H···O4 2.10 Å, 0.49
3: C1-C2-C3-O4 -10°; C1-C2-C5-N6 -118°; C2-C5-N6-H24 -174°; C8-C9-C10-O11 67°; C9-C10-O11-H32 -79°; C2 on C5 equatorial; N6 on C5 axial; C10 on C9 equatorial, 0.59
4: C1-C2-C3-O4 -179°; C1-C2-C5-N6 8°; C2-C5-N6-H24 60°; C8-C9-C10-O11 -150°; C9-C10-O11-H32 51°; C2 on C5 equatorial; N6 on C5 axial; C10 on C9 equatorial; hydrogen bond N20-H···O4 2.16 Å, 1.73
5: C1-C2-C3-O4 -179°; C1-C2-C5-N6 10°; C2-C5-N6-H24 58°; C8-C9-C10-O11 -162°; C9-C10-O11-H32 -60°; C2 on C5 equatorial; N6 on C5 axial; C10 on C9 equatorial; hydrogen bond N20-H···O4 2.13 Å, 1.86

C=C(C=O)[C@]1(NC(C)=O)CC[C@H](N)NCO1

1: C1-C2-C3-O4 173°; C1-C2-C5-N6 -131°; C2-C5-N6-C7 179°; C5-N6-C7-C8 175°; C11-C12-N13-H29 56°; hydrogen bond N6-H···O4 2.13 Å, 0.00
2: C1-C2-C3-O4 173°; C1-C2-C5-N6 -130°; C2-C5-N6-C7 179°; C5-N6-C7-C8 173°; C11-C12-N13-H29 56°; hydrogen bond N6-H···O4 2.13 Å, 0.15
3: C1-C2-C3-O4 -10°; C1-C2-C5-N6 37°; C2-C5-N6-C7 174°; C5-N6-C7-C8 -166°; C11-C12-N13-H29 173°, 5.41
4: C1-C2-C3-O4 -165°; C1-C2-C5-N6 126°; C2-C5-N6-C7 -169°; C5-N6-C7-C8 -167°; C11-C12-N13-H29 176°; hydrogen bond N6-H···O4 2.00 Å, 6.36
5: C1-C2-C3-O4 -2°; C1-C2-C5-N6 13°; C2-C5-N6-C7 -76°; C5-N6-C7-C8 -177°; C11-C12-N13-H29 52°, 6.53

C=C(C=O)[C@]1(NC(C)=O)CC[C@@H](N)NCO1

1: C1-C2-C3-O4 172°; C1-C2-C5-N6 -132°; C2-C5-N6-C7 157°; C5-N6-C7-C8 -179°; C11-C12-N13-H29 175°; hydrogen bond N6-H···O4 2.05 Å; hydrogen bond N14-H···O9 2.07 Å, 0.00
2: C1-C2-C3-O4 10°; C1-C2-C5-N6 115°; C2-C5-N6-C7 -64°; C5-N6-C7-C8 179°; C11-C12-N13-H29 175°, 1.77
3: C1-C2-C3-O4 -169°; C1-C2-C5-N6 126°; C2-C5-N6-C7 -76°; C5-N6-C7-C8 163°; C11-C12-N13-H29 -66°; hydrogen bond N6-H···O4 2.21 Å, 3.03
4: C1-C2-C3-O4 6°; C1-C2-C5-N6 26°; C2-C5-N6-C7 63°; C5-N6-C7-C8 9°; C11-C12-N13-H29 -60°, 3.34
5: C1-C2-C3-O4 8°; C1-C2-C5-N6 -92°; C2-C5-N6-C7 -52°; C5-N6-C7-C8 176°; C11-C12-N13-H29 -172°, 4.48